Computed acidities (isolated molecules, 298.15 K, ±2 kJ/mol)

**N#CC=CC(C=O)c1ccc(C#N)cc1**

ion formed: atom; deprotonation enthalpy (kJ/mol)
- N#CC=C[C-](C=O)c1ccc(C#N)cc1: C; 1315

**C#CC=CCOCC=C**

- [C-]#CC=CCOCC=C: C; 1536

**CSCNC(=O)c1cccc(F)c1**

- CSC[N-]C(=O)c1cccc(F)c1: N; 1437

**CCCNC(=O)NCCC**

- CCC[N-]C(=O)NCCC: N; 1506

**CC(=O)NCC(O)CNC(C)=O**

- CC(=O)[N-]CC(O)CNC(C)=O: N; 1448
- CC(=O)NCC([O-])CNC(C)=O: O; 1497
- [CH2-]C(=O)NCC(O)CNC(C)=O: C; 1508

**C#Cc1ccnc(C#N)n1**

- [C-]#Cc1ccnc(C#N)n1: C; 1471

**O=C(O)CC(=O)C=CCc1ccccc1**

- O=C(O)[CH-]C(=O)C=CCc1ccccc1: C; 1369
- O=C([O-])CC(=O)C=CCc1ccccc1: O; 1409

**Nc1ncn(C=NO)n1**

- Nc1ncn(C=N[O-])n1: O; 1447
- [NH-]c1ncn(C=NO)n1: N; 1484

**CS(=O)(=O)COC(=O)NCO**

- CS(=O)(=O)COC(=O)[N-]CO: N; 1420
- CS(=O)(=O)COC(=O)NC[O-]: O; 1481
- [CH2-]S(=O)(=O)COC(=O)NCO: C; 1484
- CS(=O)(=O)[CH-]OC(=O)NCO: C; 1496

**CS(=O)C1OCOO1**

- [CH2-]S(=O)C1OCOO1: C; 1536